Reaction energies (calculated, gas phase, 298.15 K, from a machine-learned potential, ±0.8 kcal/mol)

{"reaction": "Cc1nc(C=O)cc([N+](=O)[O-])n1 + ClCl → O=Cc1cc([N+](=O)[O-])nc(CCl)n1 + Cl", "reaction_enthalpy_kcal_per_mol": -23.7}
{"reaction": "Cc1nc(C=O)cc([N+](=O)[O-])n1 + O[N+](=O)[O-] → Cc1nc(C=O)c([N+](=O)[O-])c([N+](=O)[O-])n1 + O", "reaction_enthalpy_kcal_per_mol": -13.2}
{"reaction": "Cc1nc(C=O)cc([N+](=O)[O-])n1 + NO → Cc1nc(C=NO)cc([N+](=O)[O-])n1 + O", "reaction_enthalpy_kcal_per_mol": -15.9}
{"reaction": "Cc1nc(C=O)cc([N+](=O)[O-])n1 + ClCl → Cc1nc(C=O)c(Cl)c([N+](=O)[O-])n1 + Cl", "reaction_enthalpy_kcal_per_mol": -19.6}
{"reaction": "Cc1nc(C=O)cc([N+](=O)[O-])n1 + CN → CN=Cc1cc([N+](=O)[O-])nc(C)n1 + O", "reaction_enthalpy_kcal_per_mol": -8.8}
{"reaction": "Cc1nc(C=O)cc([N+](=O)[O-])n1 + 3 [H][H] → Cc1nc(N)cc(C=O)n1 + 2 O", "reaction_enthalpy_kcal_per_mol": -124.3}
{"reaction": "Cc1nc(C=O)cc([N+](=O)[O-])n1 + OO → Cc1nc(C(=O)O)cc([N+](=O)[O-])n1 + O", "reaction_enthalpy_kcal_per_mol": -87.0}
{"reaction": "CSCC(O)[Si](C)(C)C + C → CCSC + C[Si](C)(C)CO", "reaction_enthalpy_kcal_per_mol": 8.4}
{"reaction": "CSCC(O)[Si](C)(C)C → CSC=C[Si](C)(C)C + O", "reaction_enthalpy_kcal_per_mol": 5.5}
{"reaction": "CSCC(O)[Si](C)(C)C → CSCC(=O)[Si](C)(C)C + [H][H]", "reaction_enthalpy_kcal_per_mol": 17.2}
{"reaction": "CSCC(O)[Si](C)(C)C + C → CC(O)[Si](C)(C)C + CSC", "reaction_enthalpy_kcal_per_mol": 6.2}
{"reaction": "CSCC(O)[Si](C)(C)C + ClCl → C[Si](C)(C)C(O)CSCCl + Cl", "reaction_enthalpy_kcal_per_mol": -27.5}
{"reaction": "CSCC(O)[Si](C)(C)C + OO → CS(=O)CC(O)[Si](C)(C)C + O", "reaction_enthalpy_kcal_per_mol": -53.5}
{"reaction": "CSCC(O)[Si](C)(C)C + ClCl → CSCC(O)[Si](C)(C)CCl + Cl", "reaction_enthalpy_kcal_per_mol": -25.9}
{"reaction": "C#CCOC(=O)c1cccc(CO)c1 + ClCl → C#CC(Cl)OC(=O)c1cccc(CO)c1 + Cl", "reaction_enthalpy_kcal_per_mol": -26.4}
{"reaction": "C#CCOC(=O)c1cccc(CO)c1 + [H][H] → C=CCOC(=O)c1cccc(CO)c1", "reaction_enthalpy_kcal_per_mol": -43.0}
{"reaction": "C#CCOC(=O)c1cccc(CO)c1 + ClCl → C#CCOC(=O)c1cc(Cl)cc(CO)c1 + Cl", "reaction_enthalpy_kcal_per_mol": -28.7}
{"reaction": "C#CCOC(=O)c1cccc(CO)c1 + O[N+](=O)[O-] → C#CCOC(=O)c1cccc(CO)c1[N+](=O)[O-] + O", "reaction_enthalpy_kcal_per_mol": -23.9}
{"reaction": "C#CCOC(=O)c1cccc(CO)c1 + C → C#C + CCOC(=O)c1cccc(CO)c1", "reaction_enthalpy_kcal_per_mol": 2.3}
{"reaction": "C#CCOC(=O)c1cccc(CO)c1 + ClCl → C#CCOC(=O)c1cccc(CO)c1Cl + Cl", "reaction_enthalpy_kcal_per_mol": -24.2}
{"reaction": "C#CCOC(=O)c1cccc(CO)c1 → C#CCOC(=O)c1cccc(C=O)c1 + [H][H]", "reaction_enthalpy_kcal_per_mol": 14.3}
{"reaction": "C#CCOC(=O)c1cccc(CO)c1 + ClCl → C#CCOC(=O)c1cccc(C(O)Cl)c1 + Cl", "reaction_enthalpy_kcal_per_mol": -32.8}